# Enthalpies of homolysis of COc1cccc(C(=O)OCCO)c1, calculated (isolated molecules, 298.15 K, ±0.03 eV)

bond: radicals formed; enthalpy of homolysis (eV)
- C-H: COc1cc[c]c(C(=O)OCCO)c1 + [H]; 4.973
- C-H: COc1[c]c(C(=O)OCCO)ccc1 + [H]; 4.942
- C-H: COc1[c]ccc(C(=O)OCCO)c1 + [H]; 4.915
- C-H: COc1c[c]cc(C(=O)OCCO)c1 + [H]; 4.900
- C-C: COc1c[c]ccc1 + O=[C]OCCO; 4.692
- O-H: COc1cccc(C(=O)OCC[O])c1 + [H]; 4.633
- C-O: C[O] + O=C(OCCO)c1c[c]ccc1; 4.449
- C-O: COc1cccc([C]=O)c1 + [O]CCO; 4.350
- C-H: COc1cccc(C(=O)O[CH]CO)c1 + [H]; 4.321
- C-H: [CH2]Oc1cccc(C(=O)OCCO)c1 + [H]; 4.260
- C-O: [CH2]COC(=O)c1cccc(OC)c1 + [OH]; 4.159
- C-H: COc1cccc(C(=O)OC[CH]O)c1 + [H]; 3.957
- C-O: COc1cccc(C([O])=O)c1 + [CH2]CO; 3.924
- C-C: [CH2]OC(=O)c1cccc(OC)c1 + [CH2]O; 3.780
- C-O: [CH3] + [O]c1cccc(C(=O)OCCO)c1; 2.908